## Electron affinities of radicals (calculated, isolated molecules, 298.15 K, ±2 kJ/mol)

radical	anion	electron affinity (kJ/mol)
O=C1[CH]CC(C(F)(F)F)N1	O=C1[CH-]CC(C(F)(F)F)N1	179
O=C1CCC(C(F)(F)F)[N]1	O=C1CCC(C(F)(F)F)[N-]1	309
O=C1[CH]CC(CCO)N1	O=C1[CH-]CC(CCO)N1	152
O=C1CCC(CCO)[N]1	O=C1CCC(CCO)[N-]1	266
O=C1[CH]CC(CCl)N1	O=C1[CH-]CC(CCl)N1	162
O=C1CCC(CCl)[N]1	O=C1CCC(CCl)[N-]1	291
O=C1[CH]CC(F)N1	O=C1[CH-]CC(F)N1	164
O=C1CCC(F)[N]1	O=C1CCC(F)[N-]1	313
O=C1[CH]CC(O)N1	O=C1[CH-]CC(O)N1	162
[O]C1CCC(=O)N1	O=C1CCC([O-])N1	263
O=C1CCC(O)[N]1	O=C1CCC(O)[N-]1	294
O=C1[CH]CC(OC(F)(F)F)N1	O=C1[CH-]CC(OC(F)(F)F)N1	189
O=C1[CH]CC([N+](=O)[O-])N1	O=C1[CH-]CC([N+](=O)[O-])N1	202
O=C1CCC([N+](=O)[O-])[N]1	O=C1CCC([N+](=O)[O-])[N-]1	354
O=C1[CH]CC([SiH3])N1	O=C1[CH-]CC([SiH3])N1	157
O=C1CCC([SiH3])[N]1	O=C1CCC([SiH3])[N-]1	253
O=C1[CH]CC(c2ccc(Cl)cc2)N1	O=C1[CH-]CC(c2ccc(Cl)cc2)N1	170
O=C1CCC(c2ccc(Cl)cc2)[N]1	O=C1CCC(c2ccc(Cl)cc2)[N-]1	293
O=C1[CH]CC(c2ccc(F)cc2)N1	O=C1[CH-]CC(c2ccc(F)cc2)N1	166
O=C1CCC(c2ccc(F)cc2)[N]1	O=C1CCC(c2ccc(F)cc2)[N-]1	288
O=C1[CH]CC(c2ccc([N+](=O)[O-])cc2)N1	O=C1[CH-]CC(c2ccc([N+](=O)[O-])cc2)N1	191
O=C1CCC(c2ccc([N+](=O)[O-])cc2)[N]1	O=C1CCC(c2ccc([N+](=O)[O-])cc2)[N-]1	315
O=C1[CH]CC(c2ccccc2)N1	O=C1[CH-]CC(c2ccccc2)N1	155
O=C1CCC(c2ccccc2)[N]1	O=C1CCC(c2ccccc2)[N-]1	278